# Computed isomers (gas phase, 298.15 K)

## C20H33NO (±1.3 kJ/mol)

isomer	enthalpy above the lowest of these (kJ/mol)
C#C[C@@H]1CCC[C@@H]2[C@H](C1)[C@@H](CN1CCCC1)CC[C@@H]2OCC	0
C#C[C@@H]1CCC[C@@H]2[C@H](C1)[C@@H](CN1CCCC1)CC[C@H]2OCC	0
C#C[C@@H]1CCC[C@@H]2[C@H](C1)[C@H](CN1CCCC1)CC[C@@H]2OCC	16
C#C[C@@H]1CCC[C@@H]2[C@H](C1)[C@H](CN1CCCC1)CC[C@H]2OCC	21

## C15H23NO2 (±3 kJ/mol)

isomer	enthalpy above the lowest of these (kJ/mol)
C[C@@H](CC(C)(C)C)OC(=O)Cc1ccc(N)cc1	0
CC(=O)[C@@]1(C#N)CCC[C@H]2C[C@@H](OC(C)C)C[C@@H]21	88
CCN(C)c1ccc(O)c(C[C@@H]2CCCCO2)c1	115
CO/C(CC(C)(C)C)=N/Cc1ccc(OC)cc1	159
C(=C\N1C[C@@H]2OCC[C@@]23CCC[C@@H]13)/[C@@H]1CCCO1	201